## Computed enthalpies of isomers (isolated molecules, 298.15 K)

### C13H15N (±0.6 kcal/mol)

isomer	ΔH relative to the lowest isomer listed (kcal/mol)
CC(C)C/C=C/c1cccc(C#N)c1	0.0
CC(C)c1cccc(/C=C/CC#N)c1	1.0
C#CCc1cccc(/C=C/N(C)C)c1	47.8
C#Cc1cccc(/C=C/CN(C)C)c1	50.0
C#CC/C=C/c1cccc(N(C)C)c1	50.5

### C12H16N2 (±0.2 kcal/mol)

isomer	ΔH relative to the lowest isomer listed (kcal/mol)
C=C(C)/C(Cc1ccc(N)cc1)=N/C	0.0
C=C(C)/C(Cc1ccc(N)cc1)=N\C	1.2

### C21H16O (±0.9 kcal/mol)

isomer	ΔH relative to the lowest isomer listed (kcal/mol)
c1ccc(COc2ccc3c(ccc4ccccc43)c2)cc1	0.0
C#Cc1cccc2cc(CC)cc(C(=O)c3ccccc3)c12	38.9